Bond lengths and angles (calculated, gas phase, atoms numbered as in the SMILES, hydrogens last):

**COCNC(=O)[C@H](N)OC(C)=O**

bond	length (Å)
C1-O2	1.420
O2-C3	1.399
C3-N4	1.442
N4-C5	1.353
C5=O6	1.215
C5-C7	1.540
C7-N8	1.427
C7-O9	1.440
O9-C10	1.345
C10-C11	1.495
C10=O12	1.208

angle	value (degrees)
C1-O2-C3	112.6
O2-C3-N4	113.3
C3-N4-C5	122.4
N4-C5-O6	125.1
N4-C5-C7	113.8
O6-C5-C7	121.0
C5-C7-N8	112.7
C5-C7-O9	108.6
N8-C7-O9	115.8
C7-O9-C10	115.0
O9-C10-C11	111.4
O9-C10-O12	123.1
C11-C10-O12	125.5

**COCNC(=O)[C@H](N)S(C)(=O)=O**

bond	length (Å)
C1-O2	1.420
O2-C3	1.397
C3-N4	1.444
N4-C5	1.347
C5=O6	1.220
C5-C7	1.526
C7-N8	1.443
C7-S9	1.823
S9-C10	1.760
S9=O11	1.437
S9=O12	1.438

angle	value (degrees)
C1-O2-C3	112.6
O2-C3-N4	112.6
C3-N4-C5	122.7
N4-C5-O6	125.0
N4-C5-C7	114.6
O6-C5-C7	120.4
C5-C7-N8	113.5
C5-C7-S9	109.9
N8-C7-S9	107.4
C7-S9-C10	108.6
C7-S9-O11	105.2
C7-S9-O12	105.7
C10-S9-O11	108.0
C10-S9-O12	109.5

**COCNC(=O)[C@H](N)[Si](C)(C)C**

bond	length (Å)
C1-O2	1.416
O2-C3	1.404
C3-N4	1.436
N4-C5	1.357
C5=O6	1.223
C5-C7	1.513
C7-N8	1.468
C7-Si9	1.910
Si9-C10	1.872
Si9-C11	1.858
Si9-C12	1.864

angle	value (degrees)
C1-O2-C3	112.5
O2-C3-N4	113.5
C3-N4-C5	123.0
N4-C5-O6	123.7
N4-C5-C7	115.0
O6-C5-C7	121.2
C5-C7-N8	112.1
C5-C7-Si9	107.1
N8-C7-Si9	111.5
C7-Si9-C10	107.2
C7-Si9-C11	108.8
C7-Si9-C12	108.9
C10-Si9-C11	110.6
C10-Si9-C12	109.9

**COCNC(=O)[C@H](N)c1ccc(OC)cc1**

bond	length (Å)
C1-O2	1.416
O2-C3	1.402
C3-N4	1.440
N4-C5	1.359
C5=O6	1.218
C5-C7	1.539
C7-N8	1.454
C7-C9	1.507
C9:C10	1.386
C10:C11	1.397
C11:C12	1.390
C12-O13	1.357
O13-C14	1.415
C12:C15	1.399
C15:C16	1.381
C16:C9	1.401

angle	value (degrees)
C1-O2-C3	112.5
O2-C3-N4	113.3
C3-N4-C5	123.2
N4-C5-O6	123.3
N4-C5-C7	115.0
O6-C5-C7	121.6
C5-C7-N8	111.9
C5-C7-C9	112.4
N8-C7-C9	111.5
C7-C9-C10	121.5
C7-C9-C16	120.3
C10-C9-C16	118.3
C9-C10-C11	121.5
C10-C11-C12	119.3

**COCNC(=O)[C@H](N)c1ccccc1**

bond	length (Å)
C1-O2	1.418
O2-C3	1.402
C3-N4	1.439
N4-C5	1.356
C5=O6	1.217
C5-C7	1.533
C7-N8	1.460
C7-C9	1.514
C9:C10	1.395
C10:C11	1.389
C11:C12	1.392
C12:C13	1.389
C13:C14	1.392
C14:C9	1.394

angle	value (degrees)
C1-O2-C3	112.7
O2-C3-N4	113.1
C3-N4-C5	122.4
N4-C5-O6	124.7
N4-C5-C7	114.5
O6-C5-C7	120.8
C5-C7-N8	111.1
C5-C7-C9	106.6
N8-C7-C9	111.0
C7-C9-C10	119.3
C7-C9-C14	121.3
C10-C9-C14	119.3
C9-C10-C11	120.4
C10-C11-C12	120.2

**COc1ccc([C@H](N)C(=O)NCC(C)(C)C)cc1**

bond	length (Å)
C1-O2	1.414
O2-C3	1.360
C3:C4	1.390
C4:C5	1.396
C5:C6	1.388
C6-C7	1.513
C7-N8	1.461
C7-C9	1.533
C9=O10	1.220
C9-N11	1.349
N11-C12	1.446
C12-C13	1.535
C13-C14	1.527
C13-C15	1.526
C13-C16	1.527
C6:C17	1.399
C17:C18	1.382
C18:C3	1.397

angle	value (degrees)
C1-O2-C3	116.8
O2-C3-C4	124.5
O2-C3-C18	115.8
C4-C3-C18	119.7
C3-C4-C5	119.5
C4-C5-C6	121.2
C5-C6-C7	121.8
C5-C6-C17	118.5
C7-C6-C17	119.5
C6-C7-N8	110.9
C6-C7-C9	106.6
N8-C7-C9	111.1
C7-C9-O10	120.8
C7-C9-N11	114.2